Calculated enthalpies of isomers (isolated molecules, 298.15 K, ±0.3 kcal/mol)

C4H6N2O3

isomer: relative enthalpy (kcal/mol)
O=CC/C=N\C[N+](=O)[O-]: 3.7
O=CC/C=N/C[N+](=O)[O-]: 0.0

C18H21N3O2Si

C[Si](C)(C)c1nc(C(=O)O)cc2c1CC[C@@H]2/C=C\c1cccnn1: 0.5
C[Si](C)(C)c1nc(C(=O)O)cc2c1CC[C@@H]2/C=C/c1cccnn1: 0.0